**Calculated effects of one substituent (isolated molecules, 298.15 K, ±0.6 kcal/mol)**

Bond dissociation enthalpy

| substituent | molecule | product | bond dissociation enthalpy (kcal/mol) |
| --- | --- | --- | --- |
| bromo | CP(C)(=O)CC(O)CBr | CP(C)(=O)C[C](O)CBr + [H] | 85.9 |
| aminomethyl | CP(C)(=O)CC(O)CCN | CP(C)(=O)C[C](O)CCN + [H] | 90.5 |
| trifluoromethyl | CP(C)(=O)CC(O)CC(F)(F)F | CP(C)(=O)C[C](O)CC(F)(F)F + [H] | 91.3 |
| H | CC(O)CP(C)(C)=O | C[C](O)CP(C)(C)=O + [H] | 91.7 |
| methoxycarbonyl | COC(=O)CC(O)CP(C)(C)=O | COC(=O)C[C](O)CP(C)(C)=O + [H] | 92.2 |

Loss of hydrogen from the alcohol

| substituent | molecule | product | reaction enthalpy (kcal/mol) |
| --- | --- | --- | --- |
| ethynyl | C#CCC(O)Cc1ccccc1 | C#CCC(=O)Cc1ccccc1 + [H][H] | 16.9 |
| acetamido | CC(=O)NCC(O)Cc1ccccc1 | CC(=O)NCC(=O)Cc1ccccc1 + [H][H] | 17.2 |
| acetoxy | CC(=O)OCC(O)Cc1ccccc1 | CC(=O)OCC(=O)Cc1ccccc1 + [H][H] | 17.5 |
| acetyl | CC(=O)CC(O)Cc1ccccc1 | CC(=O)CC(=O)Cc1ccccc1 + [H][H] | 17.7 |
| fluoro | OC(CF)Cc1ccccc1 | O=C(CF)Cc1ccccc1 + [H][H] | 18.0 |

Proton affinity

| substituent | molecule | product | proton affinity (kcal/mol) |
| --- | --- | --- | --- |
| bromo | O=C(CBr)c1ccccc1 | [OH+]=C(CBr)c1ccccc1 | 203.9 |
| phenyl | O=C(Cc1ccccc1)c1ccccc1 | [OH+]=C(Cc1ccccc1)c1ccccc1 | 207.6 |
| formyl | O=CCC(=O)c1ccccc1 | O=CCC(=[OH+])c1ccccc1 | 210.1 |
| tert-butyl | CC(C)(C)CC(=O)c1ccccc1 | CC(C)(C)CC(=[OH+])c1ccccc1 | 210.4 |
| amino | NCC(=O)c1ccccc1 | NCC(=[OH+])c1ccccc1 | 217.6 |